Computed reaction enthalpies from bond strengths (gas phase, 298.15 K, bond dissociation enthalpies in kcal/mol, machine-learned potential, ±0.5 kcal/mol)

C=CC(OC(C)=O)B(O)O + C (methane) -> CC(C)=O (acetone) + C=CC(O)B(O)O
Broken: C-O in C=CC(OC(C)=O)B(O)O 95.4, C-H in C (methane) 104.7
Formed: C-C in CC(C)=O (acetone) 84.2, O-H in C=CC(O)B(O)O 102.9
ΔH = 200.1 - 187.1 = 13.0 kcal/mol